## Enthalpies of isomers (computed, gas phase, 298.15 K)

### C10H15NO4 (±0.03 eV)

| isomer | ΔH relative to the lowest isomer listed (eV) |
| --- | --- |
| C=C[C@@H](NC(C)=O)OC/C=C/C(=O)OC | 1.032 |
| CC(=O)NCC(=O)OC(=O)CC1CCC1 | 0.000 |

### C7H10O3 (±0.009 eV)

| isomer | ΔH relative to the lowest isomer listed (eV) |
| --- | --- |
| C=C[C@@H]1COC(=O)[C@@H]1CO | 0.064 |
| C=C[C@@H]1COC(=O)[C@H]1CO | 0.000 |

### C7H9F3O3 (±0.01 eV)

| isomer | ΔH relative to the lowest isomer listed (eV) |
| --- | --- |
| O[C@@H]1CC[C@@H]2OC[C@@]2(C(F)(F)F)O1 | 1.006 |
| O[C@@H]1CC[C@H]2OC[C@]2(C(F)(F)F)O1 | 0.990 |
| O[C@@H]1CC[C@@H]2OC[C@]2(C(F)(F)F)O1 | 0.024 |
| O[C@@H]1CC[C@H]2OC[C@@]2(C(F)(F)F)O1 | 0.000 |

### C7H9NS (±0.018 eV)

| isomer | ΔH relative to the lowest isomer listed (eV) |
| --- | --- |
| c1csc([C@@H]2CCN2)c1 | 1.287 |
| CC(=N)Cc1cccs1 | 0.463 |
| CCc1cnccc1S | 0.085 |
| CSc1ccc(N)cc1 | 0.000 |